## Bonds broken and formed, computed (gas phase, 298.15 K, bond dissociation enthalpies in kcal/mol, ±0.5 kcal/mol)

OCc1ccc(S)cc1 + C (methane) -> CO (methanol) + Cc1ccc(S)cc1
Broken: O-C in OCc1ccc(S)cc1 80.6, C-H in C (methane) 104.7
Formed: O-C in CO (methanol) 91.8, C-H in Cc1ccc(S)cc1 88.7
ΔH = 185.3 - 180.5 = 4.8 kcal/mol